# Geometry, calculated (isolated molecules, Å, at the energy minimum)

16
C3H5BF3NO3
O 0.89 0.74 0.34
O 0.66 -1.33 -1.64
N -0.76 0.36 1.89
F 2.01 0.06 2.15
F 1.43 2.13 2.01
C 1.79 1.06 1.32
F 2.92 1.33 0.69
H -1.15 1.05 -1.18
C -0.42 0.41 0.68
H 1.24 -0.73 -1.15
O -1.59 -1.80 -2.10
H -1.74 0.11 1.97
B -0.66 -1.05 -1.46
C -1.20 0.15 -0.57
H -1.18 -2.48 -2.65
H -2.24 -0.02 -0.31
SMILES: N=C(CB(O)O)OC(F)(F)F